Reaction enthalpies from bond strengths (calculated, gas phase, 298.15 K, bond dissociation enthalpies in kcal/mol, machine-learned potential, ±0.5 kcal/mol)

CC(=O)C(=O)C=O + hydrogen peroxide (OO) → pyruvic acid (CC(=O)C(=O)O) + formic acid (O=CO)
Broken: C-C in CC(=O)C(=O)C=O 67.1, O-O in hydrogen peroxide (OO) 50.1
Formed: C-O in pyruvic acid (CC(=O)C(=O)O) 108.0, C-O in formic acid (O=CO) 109.2
ΔH = 117.2 - 217.2 = -100.0 kcal/mol

CC(=O)C(=O)CF + methane (C) → ethane (CC) + O=CC(=O)CF
Broken: C-C in CC(=O)C(=O)CF 84.2, C-H in methane (C) 104.7
Formed: C-C in ethane (CC) 90.0, C-H in O=CC(=O)CF 87.2
ΔH = 188.9 - 177.2 = 11.7 kcal/mol

CC(=O)C(=O)OC(F)(F)F + hydrogen peroxide (OO) → O=C(O)C(=O)OC(F)(F)F + methanol (CO)
Broken: C-C in CC(=O)C(=O)OC(F)(F)F 87.6, O-O in hydrogen peroxide (OO) 50.1
Formed: C-O in O=C(O)C(=O)OC(F)(F)F 107.7, C-O in methanol (CO) 91.8
ΔH = 137.7 - 199.5 = -61.8 kcal/mol